Conformers (calculated, isolated molecules, atoms numbered as in the SMILES, hydrogens last, ±0.004 eV)

c1ccc(COc2cccc3ccccc23)cc1

conformer: shape, ΔE (eV)
1: C3-C4-C5-O6 25°; C4-C5-O6-C7 74°; C5-O6-C7-C8 -1°, 0.000
2: C3-C4-C5-O6 -122°; C4-C5-O6-C7 -178°; C5-O6-C7-C8 -1°, 0.015
3: C3-C4-C5-O6 -85°; C4-C5-O6-C7 179°; C5-O6-C7-C8 1°, 0.015
4: C3-C4-C5-O6 90°; C4-C5-O6-C7 -72°; C5-O6-C7-C8 -73°, 0.087

CC(C)[C@H]1C(=O)N[C@@H]1c1ccc(F)cc1

1: C1-C2-C4-C5 -168°; N7-C8-C9-C10 -38°, 0.000
2: C1-C2-C4-C5 -46°; N7-C8-C9-C10 -36°, 0.025
3: C1-C2-C4-C5 79°; N7-C8-C9-C10 144°, 0.028
4: C1-C2-C4-C5 80°; N7-C8-C9-C10 154°, 0.029

COC(=O)[C@H]1[C@H]2C[C@H]2[C@](Cl)(S(N)(=O)=O)[C@H]2CC[C@@H](S)[C@@H](C(N)=O)[C@H]12

1: C1-O2-C3-O4 1°; O2-C3-C5-C6 75°; C8-C9-S11-N12 169°; C9-S11-N12-H33 -105°; C17-C18-S19-H41 63°; hydrogen bond N22-H···O4 2.00 Å, 0.000
2: C1-O2-C3-O4 -6°; O2-C3-C5-C6 76°; C8-C9-S11-N12 53°; C9-S11-N12-H33 109°; C17-C18-S19-H41 64°, 0.041
3: C1-O2-C3-O4 -6°; O2-C3-C5-C6 145°; C8-C9-S11-N12 59°; C9-S11-N12-H33 -130°; C17-C18-S19-H41 167°, 0.138
4: C1-O2-C3-O4 0°; O2-C3-C5-C6 -82°; C8-C9-S11-N12 59°; C9-S11-N12-H33 -130°; C17-C18-S19-H41 -163°, 0.156

COC(=O)[C@H]1[C@H]2C[C@@H]2[C@](Cl)(S(N)(=O)=O)[C@@H]2CC[C@@H](S)[C@H](C(N)=O)[C@@H]12

1: C1-O2-C3-O4 -1°; O2-C3-C5-C6 73°; C8-C9-S11-N12 52°; C9-S11-N12-H33 -133°; C17-C18-S19-H41 51°; C3 on C5 axial; C7 on C6 equatorial; C7 on C8 equatorial; Cl10 on C9 equatorial; S11 on C9 axial; C16 on C15 equatorial; C20 on C24 equatorial; C9 on C15 equatorial; S19 on C18 equatorial; C21 on C20 equatorial; C5 on C24 equatorial, 0.000
2: C1-O2-C3-O4 -1°; O2-C3-C5-C6 -109°; C8-C9-S11-N12 164°; C9-S11-N12-H33 -95°; C17-C18-S19-H41 -166°; C3 on C5 axial; C7 on C6 equatorial; C7 on C8 equatorial; Cl10 on C9 equatorial; S11 on C9 axial; C16 on C15 equatorial; C20 on C24 equatorial; C9 on C15 equatorial; S19 on C18 equatorial; C21 on C20 equatorial; C5 on C24 equatorial, 0.039
3: C1-O2-C3-O4 -5°; O2-C3-C5-C6 90°; C8-C9-S11-N12 51°; C9-S11-N12-H33 99°; C17-C18-S19-H41 69°; C3 on C5 axial; C7 on C6 equatorial; C7 on C8 equatorial; Cl10 on C9 equatorial; S11 on C9 axial; C16 on C15 equatorial; C20 on C24 equatorial; C9 on C15 equatorial; S19 on C18 equatorial; C21 on C20 equatorial; C5 on C24 equatorial, 0.082
4: C1-O2-C3-O4 -6°; O2-C3-C5-C6 89°; C8-C9-S11-N12 51°; C9-S11-N12-H33 97°; C17-C18-S19-H41 -56°; C3 on C5 axial; C7 on C6 equatorial; C7 on C8 equatorial; Cl10 on C9 equatorial; S11 on C9 axial; C16 on C15 equatorial; C20 on C24 equatorial; C9 on C15 equatorial; S19 on C18 equatorial; C21 on C20 equatorial; C5 on C24 equatorial, 0.112
5: C1-O2-C3-O4 -1°; O2-C3-C5-C6 -180°; C8-C9-S11-N12 164°; C9-S11-N12-H33 -94°; C17-C18-S19-H41 -60°; C3 on C5 axial; C7 on C6 equatorial; C7 on C8 equatorial; Cl10 on C9 equatorial; S11 on C9 axial; C16 on C15 equatorial; C20 on C24 equatorial; C9 on C15 equatorial; S19 on C18 equatorial; C21 on C20 equatorial; C5 on C24 equatorial, 0.153

C=CC(=O)C(=O)c1ccc(C(F)(F)F)cc1

1: C1-C2-C3-O4 7°; C2-C3-C5-O6 -32°; C3-C5-C7-C8 170°; C9-C10-C11-F12 -32°, 0.000
2: C1-C2-C3-O4 -178°; C2-C3-C5-O6 54°; C3-C5-C7-C8 -177°; C9-C10-C11-F12 -31°, 0.008

CSC[C@H](OC(C)=O)c1ccccc1

1: C1-S2-C3-C4 -69°; S2-C3-C4-O5 -57°; C3-C4-O5-C6 104°; C4-O5-C6-C7 -173°; C3-C4-C9-C10 -104°, 0.000
2: C1-S2-C3-C4 91°; S2-C3-C4-O5 61°; C3-C4-O5-C6 79°; C4-O5-C6-C7 -179°; C3-C4-C9-C10 -81°, 0.047
3: C1-S2-C3-C4 88°; S2-C3-C4-O5 -63°; C3-C4-O5-C6 159°; C4-O5-C6-C7 178°; C3-C4-C9-C10 -109°, 0.053
4: C1-S2-C3-C4 72°; S2-C3-C4-O5 -176°; C3-C4-O5-C6 156°; C4-O5-C6-C7 175°; C3-C4-C9-C10 -114°, 0.067
5: C1-S2-C3-C4 -84°; S2-C3-C4-O5 58°; C3-C4-O5-C6 78°; C4-O5-C6-C7 177°; C3-C4-C9-C10 92°, 0.087